Computed positions (Å), relaxed molecules. Atoms in the order of the SMILES, hydrogens last

25
C10H11NO3
C -4.37 -1.81 -0.73
C -3.03 -2.04 -0.11
O -2.57 -3.10 0.21
O -2.38 -0.86 0.07
C -1.12 -0.92 0.67
C -0.48 0.24 0.84
O -0.99 1.44 0.46
C 0.88 0.34 1.44
C 1.91 0.79 0.44
C 2.12 2.14 0.16
C 3.07 2.50 -0.79
N 3.80 1.62 -1.47
C 3.59 0.33 -1.21
C 2.67 -0.13 -0.27
H -4.82 -2.76 -0.98
H -5.00 -1.27 -0.03
H -4.26 -1.19 -1.62
H -0.75 -1.89 0.95
H -1.85 1.28 0.05
H 0.84 1.06 2.27
H 1.16 -0.63 1.85
H 1.56 2.90 0.68
H 3.24 3.54 -1.02
H 4.20 -0.38 -1.76
H 2.55 -1.19 -0.11

Bonds of each atom but hydrogen, with their lengths:
C1: C2 1.49, H15 1.08, H16 1.09, H17 1.09
C2: C1 1.49, O3 1.20, O4 1.36
O3: C2 1.20
O4: C2 1.36, C5 1.40
C5: O4 1.40, C6 1.34, H18 1.08
C6: C5 1.34, O7 1.36, C8 1.49
O7: C6 1.36, H19 0.97
C8: C6 1.49, C9 1.50, H20 1.10, H21 1.09
C9: C8 1.50, C10 1.39, C14 1.39
C10: C9 1.39, C11 1.39, H22 1.08
C11: C10 1.39, N12 1.33, H23 1.08
N12: C11 1.33, C13 1.33
C13: N12 1.33, C14 1.39, H24 1.09
C14: C9 1.39, C13 1.39, H25 1.08

Double bonds: C2=O3, C5=C6
Aromatic bonds: C9:C10, C9:C14, C10:C11, C11:N12, N12:C13, C13:C14

C5=C6 Z: O4 and O7 on the same side

SMILES: CC(=O)O/C=C(\O)Cc1ccncc1

24
C12H11N
C 1.52 -3.18 -0.13
C 0.21 -2.89 -0.51
C -0.15 -1.60 -0.86
C 0.79 -0.57 -0.83
C 0.38 0.84 -1.18
C -0.60 1.42 -0.19
C -0.27 1.58 1.15
C -1.21 2.11 2.02
C -2.46 2.46 1.51
N -2.81 2.31 0.23
C -1.88 1.80 -0.59
C 2.10 -0.86 -0.45
C 2.46 -2.16 -0.10
H 1.80 -4.19 0.14
H -0.53 -3.68 -0.54
H -1.17 -1.38 -1.14
H -0.07 0.86 -2.18
H 1.27 1.47 -1.23
H 0.71 1.28 1.51
H -0.99 2.25 3.06
H -3.22 2.87 2.17
H -2.18 1.69 -1.62
H 2.84 -0.07 -0.43
H 3.48 -2.37 0.19

Bonds of each atom but hydrogen, with their lengths:
C1: C2 1.39, C13 1.39, H14 1.08
C2: C1 1.39, C3 1.38, H15 1.08
C3: C2 1.38, C4 1.39, H16 1.08
C4: C3 1.39, C5 1.51, C12 1.39
C5: C4 1.51, C6 1.51, H17 1.10, H18 1.09
C6: C5 1.51, C7 1.39, C11 1.39
C7: C6 1.39, C8 1.39, H19 1.09
C8: C7 1.39, C9 1.39, H20 1.07
C9: C8 1.39, N10 1.34, H21 1.09
N10: C9 1.34, C11 1.34
C11: C6 1.39, N10 1.34, H22 1.08
C12: C4 1.39, C13 1.39, H23 1.08
C13: C1 1.39, C12 1.39, H24 1.08

Aromatic bonds: C1:C2, C1:C13, C2:C3, C3:C4, C4:C12, C6:C7, C6:C11, C7:C8, C8:C9, C9:N10, N10:C11, C12:C13

SMILES: c1ccc(Cc2cccnc2)cc1

18
C5H8O5
C 0.48 -0.55 2.66
O -0.28 -0.32 1.48
C 0.50 -0.44 0.30
C -0.38 -0.12 -0.89
C -0.95 1.30 -0.88
O -1.16 1.93 -1.89
O -1.25 1.79 0.30
C 0.36 -0.53 -2.18
O 1.11 -1.46 -2.17
O 0.08 0.15 -3.28
H -0.20 -0.47 3.50
H 0.92 -1.55 2.63
H 1.28 0.19 2.75
H 0.89 -1.45 0.21
H 1.35 0.25 0.35
H -1.25 -0.78 -0.84
H -1.03 1.14 0.99
H -0.47 0.92 -3.04

Bonds of each atom but hydrogen, with their lengths:
C1: O2 1.42, H11 1.08, H12 1.09, H13 1.09
O2: C1 1.42, C3 1.42
C3: O2 1.42, C4 1.51, H14 1.09, H15 1.10
C4: C3 1.51, C5 1.53, C8 1.54, H16 1.09
C5: C4 1.53, O6 1.21, O7 1.31
O6: C5 1.21
O7: C5 1.31, H17 0.97
C8: C4 1.54, O9 1.19, O10 1.32
O9: C8 1.19
O10: C8 1.32, H18 0.98

Double bonds: C5=O6, C8=O9

SMILES: COCC(C(=O)O)C(=O)O

21
C7H9NO2S2
C 1.50 2.22 1.82
S 0.69 0.69 1.33
O -0.30 0.36 2.37
C -0.27 1.33 -0.12
C -1.28 0.26 -0.51
C -0.61 -1.00 -0.96
C -0.45 -2.16 -0.26
C 0.28 -3.15 -0.98
C 0.66 -2.72 -2.22
S 0.14 -1.11 -2.51
N -0.86 2.63 0.28
O -2.02 2.54 0.61
H 0.76 2.93 2.18
H 2.18 1.95 2.62
H 2.05 2.63 0.97
H 0.48 1.54 -0.89
H -1.90 0.05 0.36
H -1.93 0.67 -1.28
H -0.84 -2.29 0.74
H 0.50 -4.13 -0.60
H 1.21 -3.25 -2.97

Bonds of each atom but hydrogen, with their lengths:
C1: S2 1.80, H13 1.09, H14 1.08, H15 1.09
S2: C1 1.80, O3 1.47, C4 1.85
O3: S2 1.47
C4: S2 1.85, C5 1.52, N11 1.48, H16 1.10
C5: C4 1.52, C6 1.50, H17 1.09, H18 1.09
C6: C5 1.50, C7 1.36, S10 1.73
C7: C6 1.36, C8 1.43, H19 1.08
C8: C7 1.43, C9 1.37, H20 1.07
C9: C8 1.37, S10 1.72, H21 1.07
S10: C6 1.73, C9 1.72
N11: C4 1.48, O12 1.21
O12: N11 1.21

Double bonds: S2=O3, N11=O12
Aromatic bonds: C6:C7, C6:S10, C7:C8, C8:C9, C9:S10

C4 [C@@H]: H16, C5, N11 clockwise seen from S2

SMILES: C[S@@](=O)[C@@H](Cc1cccs1)N=O

14
C4H8BrN
C -1.44 -0.47 -0.67
C -0.73 0.88 -0.62
C 0.39 0.91 0.41
N 1.46 -0.01 0.01
C 1.73 -0.93 0.82
Br 3.09 -2.19 0.42
H -1.85 -0.73 0.31
H -0.75 -1.26 -0.96
H -2.25 -0.46 -1.39
H -0.32 1.12 -1.60
H -1.44 1.66 -0.36
H 0.00 0.68 1.40
H 0.84 1.91 0.44
H 1.27 -1.11 1.78

Bonds of each atom but hydrogen, with their lengths:
C1: C2 1.53, H7 1.09, H8 1.09, H9 1.08
C2: C1 1.53, C3 1.52, H10 1.09, H11 1.09
C3: C2 1.52, N4 1.47, H12 1.09, H13 1.10
N4: C3 1.47, C5 1.26
C5: N4 1.26, Br6 1.90, H14 1.08
Br6: C5 1.90

Double bond: N4=C5

N4=C5 E: C3 and Br6 on opposite sides

SMILES: CCC/N=C/Br

22
C9H10O2S
C -3.07 1.05 -0.21
C -2.21 0.29 -0.54
C -1.15 -0.61 -1.01
O -1.65 -1.56 -1.95
C 0.01 0.17 -1.63
O 0.95 -0.75 -2.15
C 0.73 1.06 -0.63
C 1.16 0.37 0.62
C 0.69 0.61 1.89
C 1.30 -0.21 2.87
C 2.23 -1.06 2.33
S 2.35 -0.87 0.64
H -3.84 1.72 0.10
H -0.77 -1.20 -0.17
H -2.26 -1.10 -2.53
H -0.40 0.79 -2.43
H 0.45 -1.46 -2.56
H 1.59 1.49 -1.15
H 0.07 1.89 -0.36
H -0.07 1.35 2.10
H 1.07 -0.18 3.93
H 2.84 -1.79 2.84

Bonds of each atom but hydrogen, with their lengths:
C1: C2 1.19, H13 1.07
C2: C1 1.19, C3 1.47
C3: C2 1.47, O4 1.43, C5 1.53, H14 1.09
O4: C3 1.43, H15 0.96
C5: C3 1.53, O6 1.41, C7 1.52, H16 1.09
O6: C5 1.41, H17 0.96
C7: C5 1.52, C8 1.49, H18 1.09, H19 1.09
C8: C7 1.49, C9 1.38, S12 1.72
C9: C8 1.38, C10 1.42, H20 1.08
C10: C9 1.42, C11 1.37, H21 1.09
C11: C10 1.37, S12 1.70, H22 1.08
S12: C8 1.72, C11 1.70

Triple bond: C1#C2
Aromatic bonds: C8:C9, C8:S12, C9:C10, C10:C11, C11:S12

C3 [C@@H]: H14, O4, C5 clockwise seen from C2
C5 [C@H]: H16, O6, C7 anticlockwise seen from C3

SMILES: C#C[C@@H](O)[C@H](O)Cc1cccs1

19
C4H8F3NO2Si
C -2.41 -0.98 -1.32
C -1.50 -0.02 -0.61
O -0.84 0.83 -1.18
N -1.42 -0.14 0.76
Si -0.36 0.94 1.63
O 1.23 0.64 1.40
C 1.96 0.84 0.22
C 2.44 -0.50 -0.31
F 3.23 -1.12 0.56
F 3.13 -0.32 -1.44
F 1.42 -1.32 -0.58
H -1.97 -1.98 -1.29
H -3.39 -1.03 -0.84
H -2.52 -0.67 -2.36
H -1.93 -0.89 1.19
H -0.69 2.32 1.27
H -0.60 0.64 3.05
H 1.37 1.31 -0.57
H 2.84 1.44 0.43

Bonds of each atom but hydrogen, with their lengths:
C1: C2 1.50, H12 1.09, H13 1.09, H14 1.09
C2: C1 1.50, O3 1.22, N4 1.38
O3: C2 1.22
N4: C2 1.38, Si5 1.75, H15 1.00
Si5: N4 1.75, O6 1.63, H16 1.46, H17 1.47
O6: Si5 1.63, C7 1.40
C7: O6 1.40, C8 1.52, H18 1.09, H19 1.09
C8: C7 1.52, F9 1.33, F10 1.34, F11 1.34
F9: C8 1.33
F10: C8 1.34
F11: C8 1.34

Double bond: C2=O3

SMILES: CC(=O)N[SiH2]OCC(F)(F)F

24
C9H10O4S
C -1.59 1.16 -2.82
O -2.03 1.40 -1.47
S -1.03 2.19 -0.53
O -1.78 2.45 0.65
O -0.43 3.24 -1.28
C 0.19 0.98 -0.18
C 1.44 1.06 -0.79
C 2.39 0.08 -0.51
C 2.08 -0.95 0.37
C 0.83 -1.02 0.98
C 0.55 -2.16 1.92
C -0.78 -2.21 2.61
O 1.40 -3.01 2.11
C -0.12 -0.05 0.71
H -1.35 2.09 -3.31
H -2.43 0.67 -3.31
H -0.73 0.49 -2.81
H 1.65 1.88 -1.46
H 3.36 0.13 -0.97
H 2.81 -1.72 0.60
H -0.81 -3.09 3.24
H -1.59 -2.26 1.88
H -0.94 -1.32 3.21
H -1.10 -0.06 1.17

Bonds of each atom but hydrogen, with their lengths:
C1: O2 1.44, H15 1.08, H16 1.09, H17 1.09
O2: C1 1.44, S3 1.58
S3: O2 1.58, O4 1.42, O5 1.42, C6 1.75
O4: S3 1.42
O5: S3 1.42
C6: S3 1.75, C7 1.39, C14 1.40
C7: C6 1.39, C8 1.39, H18 1.08
C8: C7 1.39, C9 1.39, H19 1.07
C9: C8 1.39, C10 1.39, H20 1.09
C10: C9 1.39, C11 1.50, C14 1.38
C11: C10 1.50, C12 1.50, O13 1.22
C12: C11 1.50, H21 1.08, H22 1.09, H23 1.09
O13: C11 1.22
C14: C6 1.40, C10 1.38, H24 1.08

Double bonds: S3=O4, S3=O5, C11=O13
Aromatic bonds: C6:C7, C6:C14, C7:C8, C8:C9, C9:C10, C10:C14

SMILES: COS(=O)(=O)c1cccc(C(C)=O)c1